# Computed reaction enthalpies from bond strengths (gas phase, 298.15 K, bond dissociation enthalpies in kJ/mol, ±1.8 kJ/mol)

CCNCS + N → NCCNCS + [H][H]; broken C-H in CCNCS 425.7, N-H in N 448.6; formed C-N in NCCNCS 362.1, H-H in [H][H] 435.4; ΔH 874.3 - 797.5 = 76.8 kJ/mol